## Computed enthalpies of homolysis (gas phase, 298.15 K, from a machine-learned potential, ±0.7 kcal/mol)

### CC(C)CC1CC(C)CCCc2oncc21

bond: radicals formed | enthalpy of homolysis (kcal/mol)
C-C: [CH2]C(C)C + CC1C[CH]c2cnoc2CCC1 | 80.0
C-C: CC(C)CC1C[CH]CCCc2oncc21 + methyl radical ([CH3]) | 85.6
C-H: CC(C)C[C]1CC(C)CCCc2oncc21 + hydrogen atom ([H]) | 87.0
C-C: isopropyl radical (C[CH]C) + [CH2]C1CC(C)CCCc2oncc21 | 88.4
C-C: methyl radical ([CH3]) + C[CH]CC1CC(C)CCCc2oncc21 | 88.5
C-H: CC(C)CC1CC(C)CC[CH]c2oncc21 + hydrogen atom ([H]) | 90.9
C-H: C[C]1CCCc2oncc2C(CC(C)C)C1 + hydrogen atom ([H]) | 93.9
C-H: CC(C)CC1CC(C)[CH]CCc2oncc21 + hydrogen atom ([H]) | 95.6
C-H: C[C](C)CC1CC(C)CCCc2oncc21 + hydrogen atom ([H]) | 96.7
C-H: CC(C)CC1[CH]C(C)CCCc2oncc21 + hydrogen atom ([H]) | 97.4
C-H: CC(C)CC1CC(C)C[CH]Cc2oncc21 + hydrogen atom ([H]) | 97.5
C-H: CC(C)[CH]C1CC(C)CCCc2oncc21 + hydrogen atom ([H]) | 99.6
C-H: [CH2]C1CCCc2oncc2C(CC(C)C)C1 + hydrogen atom ([H]) | 101.8
C-H: [CH2]C(C)CC1CC(C)CCCc2oncc21 + hydrogen atom ([H]) | 102.2
C-H: CC(C)CC1CC(C)CCCc2on[c]c21 + hydrogen atom ([H]) | 115.9

### CC(C)CCCc1cnnnc1NS(=O)(=O)c1ncccn1

N-S: CC(C)CCCc1cnnnc1[NH] + O=[S](=O)c1ncccn1 | 67.2
C-S: CC(C)CCCc1cnnnc1N[S](=O)=O + [c]1ncccn1 | 78.2
C-C: [CH2]CC(C)C + [CH2]c1cnnnc1NS(=O)(=O)c1ncccn1 | 78.7
C-C: isopropyl radical (C[CH]C) + [CH2]CCc1cnnnc1NS(=O)(=O)c1ncccn1 | 87.3
C-H: CC(C)CC[CH]c1cnnnc1NS(=O)(=O)c1ncccn1 + hydrogen atom ([H]) | 88.5
C-C: methyl radical ([CH3]) + C[CH]CCCc1cnnnc1NS(=O)(=O)c1ncccn1 | 88.9
C-C: [CH2]C(C)C + [CH2]Cc1cnnnc1NS(=O)(=O)c1ncccn1 | 89.3
C-H: CC(C)C[CH]Cc1cnnnc1NS(=O)(=O)c1ncccn1 + hydrogen atom ([H]) | 96.6
C-H: C[C](C)CCCc1cnnnc1NS(=O)(=O)c1ncccn1 + hydrogen atom ([H]) | 97.1
C-H: CC(C)[CH]CCc1cnnnc1NS(=O)(=O)c1ncccn1 + hydrogen atom ([H]) | 98.6
N-H: CC(C)CCCc1cnnnc1[N]S(=O)(=O)c1ncccn1 + hydrogen atom ([H]) | 100.2
C-H: [CH2]C(C)CCCc1cnnnc1NS(=O)(=O)c1ncccn1 + hydrogen atom ([H]) | 101.5
C-N: CC(C)CCCc1[c]nnnc1 + [NH]S(=O)(=O)c1ncccn1 | 102.8
C-C: [CH2]CCC(C)C + O=S(=O)(Nc1[c]cnnn1)c1ncccn1 | 103.1
C-H: CC(C)CCCc1cnnnc1NS(=O)(=O)c1n[c]ccn1 + hydrogen atom ([H]) | 108.2
C-H: CC(C)CCCc1[c]nnnc1NS(=O)(=O)c1ncccn1 + hydrogen atom ([H]) | 108.4
C-H: CC(C)CCCc1cnnnc1NS(=O)(=O)c1nc[c]cn1 + hydrogen atom ([H]) | 115.2

### CC(C)CCOc1ccncn1

C-O: [CH2]CC(C)C + [O]c1ccncn1 | 83.3
C-C: methyl radical ([CH3]) + C[CH]CCOc1ccncn1 | 88.4
C-C: isopropyl radical (C[CH]C) + [CH2]COc1ccncn1 | 88.9
C-C: [CH2]C(C)C + [CH2]Oc1ccncn1 | 89.4
C-H: C[C](C)CCOc1ccncn1 + hydrogen atom ([H]) | 96.8
C-H: CC(C)C[CH]Oc1ccncn1 + hydrogen atom ([H]) | 97.3
C-H: CC(C)[CH]COc1ccncn1 + hydrogen atom ([H]) | 100.2
C-H: [CH2]C(C)CCOc1ccncn1 + hydrogen atom ([H]) | 101.7
C-O: CC(C)CC[O] + [c]1ccncn1 | 106.2
C-H: CC(C)CCOc1c[c]ncn1 + hydrogen atom ([H]) | 107.9
C-H: CC(C)CCOc1ccn[c]n1 + hydrogen atom ([H]) | 108.5
C-H: CC(C)CCOc1[c]cncn1 + hydrogen atom ([H]) | 115.5

### CC(C)CN(c1c(CNN)nsc1N(C)CF)C1CC1N

C-N: [CH2]c1nsc(N(C)CF)c1N(CC(C)C)C1CC1N + [NH]N | 57.4
C-N: [CH2]C(C)C + CN(CF)c1snc(CNN)c1[N]C1CC1N | 66.7
N-N: CC(C)CN(c1c(C[NH])nsc1N(C)CF)C1CC1N + amino radical ([NH2]) | 67.5
C-N: CC(C)CN(c1c(CNN)nsc1[N]CF)C1CC1N + methyl radical ([CH3]) | 69.1
C-N: C[N]c1snc(CNN)c1N(CC(C)C)C1CC1N + [CH2]F | 69.9
C-C: isopropyl radical (C[CH]C) + [CH2]N(c1c(CNN)nsc1N(C)CF)C1CC1N | 77.2
C-N: CC(C)C[N]c1c(CNN)nsc1N(C)CF + NC1[CH]C1 | 78.3
N-H: CC(C)CN(c1c(C[N]N)nsc1N(C)CF)C1CC1N + hydrogen atom ([H]) | 79.4
C-H: CC(C)CN(c1c([CH]NN)nsc1N(C)CF)C1CC1N + hydrogen atom ([H]) | 81.6
N-H: CC(C)CN(c1c(CN[NH])nsc1N(C)CF)C1CC1N + hydrogen atom ([H]) | 82.6
C-C: methyl radical ([CH3]) + C[CH]CN(c1c(CNN)nsc1N(C)CF)C1CC1N | 87.2
C-H: CC(C)[CH]N(c1c(CNN)nsc1N(C)CF)C1CC1N + hydrogen atom ([H]) | 92.3
C-N: CC(C)C[N]C1CC1N + CN(CF)c1[c]c(CNN)ns1 | 92.9
C-H: [CH2]N(CF)c1snc(CNN)c1N(CC(C)C)C1CC1N + hydrogen atom ([H]) | 94.1
C-H: C[C](C)CN(c1c(CNN)nsc1N(C)CF)C1CC1N + hydrogen atom ([H]) | 94.3
C-C: CC(C)CN(c1[c]nsc1N(C)CF)C1CC1N + [CH2]NN | 95.5
C-H: CC(C)CN([C]1CC1N)c1c(CNN)nsc1N(C)CF + hydrogen atom ([H]) | 96.7
C-N: CC(C)CN(c1c(CNN)nsc1N(C)CF)C1[CH]C1 + amino radical ([NH2]) | 97.7
C-H: CC(C)CN(c1c(CNN)nsc1N(C)CF)C1C[C]1N + hydrogen atom ([H]) | 97.8
N-H: CC(C)CN(c1c(CNN)nsc1N(C)CF)C1CC1[NH] + hydrogen atom ([H]) | 98.2
C-H: CC(C)CN(c1c(CNN)nsc1N(C)[CH]F)C1CC1N + hydrogen atom ([H]) | 99.4
C-N: CC(C)CN(c1[c]snc1CNN)C1CC1N + C[N]CF | 99.4
C-H: [CH2]C(C)CN(c1c(CNN)nsc1N(C)CF)C1CC1N + hydrogen atom ([H]) | 101.6
C-H: CC(C)CN(c1c(CNN)nsc1N(C)CF)C1[CH]C1N + hydrogen atom ([H]) | 109.8
C-F: [CH2]N(C)c1snc(CNN)c1N(CC(C)C)C1CC1N + fluorine atom ([F]) | 110.3